## Bond dissociation enthalpy by substituent (computed, gas phase, 298.15 K, ±0.6 kcal/mol)

substituent: molecule, product, bond dissociation enthalpy (kcal/mol)
methylsulfinyl: CS(=O)CCCc1ccc([N+](=O)[O-])cc1, CS(=O)C[CH]Cc1ccc([N+](=O)[O-])cc1 + [H], 97.1
H: CCCc1ccc([N+](=O)[O-])cc1, C[CH]Cc1ccc([N+](=O)[O-])cc1 + [H], 99.2
allyl: C=CCCCCc1ccc([N+](=O)[O-])cc1, C=CCC[CH]Cc1ccc([N+](=O)[O-])cc1 + [H], 99.2
carbamoyl: NC(=O)CCCc1ccc([N+](=O)[O-])cc1, NC(=O)C[CH]Cc1ccc([N+](=O)[O-])cc1 + [H], 99.4
amino: NCCCc1ccc([N+](=O)[O-])cc1, NC[CH]Cc1ccc([N+](=O)[O-])cc1 + [H], 99.5
carboxy: O=C(O)CCCc1ccc([N+](=O)[O-])cc1, O=C(O)C[CH]Cc1ccc([N+](=O)[O-])cc1 + [H], 99.6
hydroxy: O=[N+]([O-])c1ccc(CCCO)cc1, O=[N+]([O-])c1ccc(C[CH]CO)cc1 + [H], 100.0